A distorted molecule: computed positions (Å), displacements from the relaxed shape (Å), forces (meV/Å, ±9) and work on the way back, half of force times distance (meV); atoms in the order of the SMILES, hydrogens last

**Cc1ccc(CC(=S)OC[S@](C)=O)cc1**

{"atoms": ["C", "C", "C", "C", "C", "C", "C", "S", "O", "C", "S", "C", "O", "C", "C", "H", "H", "H", "H", "H", "H", "H", "H", "H", "H", "H", "H", "H", "H"],
 "positions": [[3.477, 1.773, 0.755], [2.371, 0.755, 0.784], [2.505, -0.458, 0.106], [1.495, -1.411, 0.141], [0.326, -1.175, 0.863], [-0.804, -2.18, 0.826], [-1.705, -1.842, -0.332], [-1.667, -2.582, -1.782], [-2.482, -0.809, 0.02], [-3.311, -0.175, -0.939], [-2.748, 1.513, -1.305], [-1.036, 1.202, -1.88], [-2.617, 2.232, -0.02], [0.183, 0.035, 1.535], [1.196, 0.987, 1.495], [3.865, 1.901, -0.255], [3.128, 2.74, 1.11], [4.307, 1.463, 1.389], [3.407, -0.657, -0.46], [1.608, -2.339, -0.405], [-1.383, -2.129, 1.747], [-0.421, -3.188, 0.69], [-4.293, -0.061, -0.487], [-3.359, -0.744, -1.867], [-1.149, 0.409, -2.693], [-0.627, 2.027, -2.138], [-0.542, 0.646, -1.016], [-0.734, 0.25, 2.069], [1.064, 1.926, 2.016]],
 "displacements": [[0.0, 0.0, 0.0], [0.0, 0.0, 0.0], [0.0, 0.0, 0.0], [0.0, 0.0, 0.0], [0.0, 0.0, 0.0], [0.0, 0.0, 0.0], [0.0, 0.0, 0.0], [0.0, 0.0, 0.0], [0.0, 0.0, 0.0], [0.0, 0.0, 0.0], [0.0, 0.0, 0.0], [0.055, 0.113, -0.034], [0.0, 0.0, 0.0], [0.0, 0.0, 0.0], [0.0, 0.0, 0.0], [0.0, 0.0, 0.0], [0.0, 0.0, 0.0], [0.0, 0.0, 0.0], [0.0, 0.0, 0.0], [0.0, 0.0, 0.0], [0.0, 0.0, 0.0], [0.0, 0.0, 0.0], [0.0, 0.0, 0.0], [0.0, 0.0, 0.0], [0.0, 0.0, 0.0], [0.0, 0.0, 0.0], [0.0, 0.0, 0.0], [0.0, 0.0, 0.0], [0.0, 0.0, 0.0]],
 "forces": [[-16.0, -17.0, -32.0], [17.0, 30.0, 9.0], [-3.0, -32.0, -20.0], [9.0, 12.0, 3.0], [-3.0, -16.0, -28.0], [26.0, -13.0, -9.0], [-7.0, 12.0, 15.0], [0.0, 17.0, -9.0], [-8.0, -61.0, 13.0], [412.0, -76.0, -91.0], [344.0, 588.0, -279.0], [-3402.0, -8425.0, 2315.0], [-81.0, 11.0, 145.0], [-17.0, 13.0, 16.0], [12.0, 12.0, 7.0], [2.0, -3.0, 7.0], [-8.0, 15.0, 10.0], [7.0, -6.0, 12.0], [-8.0, 7.0, 10.0], [-1.0, 3.0, 10.0], [-6.0, -3.0, 1.0], [-6.0, 15.0, 2.0], [9.0, 103.0, -18.0], [-12.0, -19.0, 0.0], [350.0, 1299.0, 665.0], [2682.0, 5448.0, -1718.0], [-297.0, 1100.0, -1030.0], [5.0, -1.0, -2.0], [-3.0, -12.0, -5.0]],
 "work": [[0.0], [0.0], [0.0], [0.0], [0.0], [0.0], [0.0], [0.0], [0.0], [0.0], [0.0], [609.0], [0.0], [0.0], [0.0], [0.0], [0.0], [0.0], [0.0], [0.0], [0.0], [0.0], [0.0], [0.0], [0.0], [0.0], [0.0], [0.0], [0.0]]}

Sum of the work: 609 meV. Energy above the relaxed shape: 553 meV